**Calculated vibrations (gas phase, harmonic)**

C=Cc1ccc([Si](C)(C)CCl)c(O)c1C=O, C12H15ClO2Si:

Frequencies (harmonic, cm-1): 31, 47, 57, 84, 100, 108, 131, 148, 157, 173, 182, 185, 195, 219, 233, 258, 285, 312, 329, 371, 413, 440, 496, 526, 567, 591, 638, 664, 670, 697, 707, 714, 742, 768, 769, 790, 836, 837, 840, 856, 870, 932, 951, 985, 1002, 1020, 1026, 1061, 1124, 1156, 1199, 1232, 1266, 1286, 1292, 1307, 1316, 1330, 1380, 1428, 1447, 1452, 1457, 1462, 1464, 1470, 1476, 1524, 1597, 1646, 1676, 1695, 3023, 3030, 3034, 3079, 3113, 3117, 3120, 3131, 3149, 3151, 3169, 3173, 3201, 3247, 3377
Zero-point energy: 632.9 kJ/mol
Entropy at 298.15 K (vibrations below 60 cm^-1 counted as 60): 572.9 J/(mol K)
Rotational constants (GHz): 0.808, 0.229, 0.195

Nc1ccc(/C=N/C(=O)Cc2ccccc2)cc1, C15H14N2O:

Frequencies (harmonic, cm-1): 11, 15, 18, 63, 71, 85, 119, 194, 202, 261, 279, 327, 345, 362, 399, 410, 422, 449, 483, 511, 537, 548, 576, 628, 639, 650, 705, 721, 740, 772, 807, 830, 843, 854, 859, 866, 910, 933, 958, 971, 988, 989, 1005, 1015, 1019, 1030, 1050, 1086, 1094, 1136, 1144, 1173, 1189, 1200, 1222, 1244, 1280, 1308, 1319, 1333, 1336, 1361, 1364, 1407, 1474, 1478, 1488, 1532, 1560, 1624, 1633, 1652, 1653, 1666, 1681, 1753, 3053, 3073, 3137, 3172, 3174, 3175, 3177, 3188, 3188, 3196, 3204, 3207, 3580, 3687
Zero-point energy: 676.3 kJ/mol
Entropy at 298.15 K (vibrations below 60 cm^-1 counted as 60): 533.4 J/(mol K)
Rotational constants (GHz): 0.736, 0.207, 0.182

Nc1ccc(/C=N\C(=O)Cc2ccccc2)cc1, C15H14N2O:

Frequencies (harmonic, cm-1): 29, 39, 56, 63, 74, 112, 139, 173, 226, 275, 308, 317, 355, 385, 405, 411, 418, 434, 492, 511, 531, 587, 612, 628, 643, 665, 704, 716, 734, 760, 795, 828, 830, 844, 854, 858, 870, 929, 947, 957, 982, 986, 994, 1003, 1019, 1031, 1050, 1092, 1097, 1142, 1150, 1172, 1199, 1201, 1224, 1230, 1245, 1310, 1317, 1333, 1336, 1362, 1364, 1426, 1471, 1476, 1488, 1533, 1558, 1625, 1632, 1652, 1653, 1671, 1710, 1746, 3060, 3095, 3126, 3169, 3171, 3173, 3174, 3184, 3185, 3194, 3205, 3216, 3573, 3679
Zero-point energy: 677.1 kJ/mol
Entropy at 298.15 K (vibrations below 60 cm^-1 counted as 60): 523.8 J/(mol K)
Rotational constants (GHz): 0.596, 0.411, 0.315

Cc1ccncc1Cl, C6H6ClN:

Frequencies (harmonic, cm-1): 143, 158, 239, 239, 365, 428, 457, 536, 553, 727, 732, 830, 841, 942, 991, 1010, 1064, 1066, 1119, 1200, 1255, 1262, 1317, 1420, 1432, 1488, 1492, 1516, 1598, 1636, 3047, 3114, 3142, 3178, 3186, 3196
Zero-point energy: 280.6 kJ/mol
Entropy at 298.15 K (vibrations below 60 cm^-1 counted as 60): 349.4 J/(mol K)
Rotational constants (GHz): 2.892, 1.573, 1.025

CN(C)COCCN, C5H14N2O:

Frequencies (harmonic, cm-1): 42, 57, 112, 153, 197, 237, 240, 260, 296, 346, 401, 444, 507, 582, 855, 868, 890, 934, 1020, 1056, 1076, 1084, 1108, 1123, 1131, 1155, 1192, 1217, 1239, 1272, 1346, 1348, 1364, 1389, 1428, 1443, 1456, 1474, 1488, 1501, 1509, 1513, 1513, 1522, 1529, 1652, 2983, 2990, 2992, 2993, 2997, 3030, 3040, 3079, 3080, 3081, 3121, 3124, 3510, 3596
Zero-point energy: 527.5 kJ/mol
Entropy at 298.15 K (vibrations below 60 cm^-1 counted as 60): 411.8 J/(mol K)
Rotational constants (GHz): 3.888, 0.969, 0.901

COC(=O)/C=C(/C)Cl, C5H7ClO2:

Frequencies (harmonic, cm-1): 35, 110, 140, 158, 189, 244, 267, 327, 365, 466, 485, 690, 744, 749, 864, 942, 1008, 1066, 1080, 1141, 1186, 1215, 1231, 1354, 1419, 1476, 1480, 1494, 1496, 1508, 1696, 1789, 3048, 3066, 3122, 3145, 3147, 3181, 3204
Zero-point energy: 301.0 kJ/mol
Entropy at 298.15 K (vibrations below 60 cm^-1 counted as 60): 393.2 J/(mol K)
Rotational constants (GHz): 3.780, 0.930, 0.753